# Enthalpies of isomers (computed, isolated molecules, 298.15 K)

## C15H29N5O3S (±1 kcal/mol)

| isomer | relative enthalpy (kcal/mol) |
| --- | --- |
| CO[C@H]1CC[C@](CN/C=N\O)(NC(=O)N[C@@H]2CCCCSC2)NC1 | 0.0 |
| CC(C)(C)c1n[nH]c(S(=O)(=O)[C@H]2CCC[C@@H](NO)N2C(C)(C)C)n1 | 13.8 |
| NC[C@]12CCCN[C@H]1C[C@H](S(=O)(=O)N[C@H]1C[C@H]3C[C@H]3NCN1)OC2 | 15.1 |
| CC[C@](C)(CO)[C@@H]1C[C@](CCO)(N[C@H](SC)n2nnc(OC)n2)C1 | 34.1 |
| CC[C@H]1CCC[C@@H](CCN2NC[C@](CNO)(S(N)(=O)=O)[C@H]2C#N)C1 | 36.1 |

## C3H8BrNOS (±0.3 kcal/mol)

| isomer | relative enthalpy (kcal/mol) |
| --- | --- |
| CSC[C@](N)(O)Br | 0.0 |
| CS[C@](N)(O)CBr | 3.6 |
| C[S@](=O)[C@@H](N)CBr | 22.0 |

## C15H22N2O (±0.3 kcal/mol)

| isomer | relative enthalpy (kcal/mol) |
| --- | --- |
| C[C@H](c1cnccn1)[C@H]1CCC[C@H]2COCC[C@@H]21 | 0.0 |
| C[C@H](c1cnccn1)[C@H]1CCC[C@H]2COCC[C@H]21 | 0.5 |
| C[C@H](c1cnccn1)[C@@H]1CCC[C@H]2COCC[C@H]21 | 1.5 |
| C[C@H](c1cnccn1)[C@H]1CCC[C@@H]2COCC[C@@H]21 | 3.6 |

## C8H13FO (±0.2 kcal/mol)

| isomer | relative enthalpy (kcal/mol) |
| --- | --- |
| FC[C@H]1CC[C@@H]([C@@H]2CO2)C1 | 0.0 |
| FC[C@H]1CC[C@H]([C@H]2CO2)C1 | 0.1 |
| FC[C@H]1CC[C@@H]([C@H]2CO2)C1 | 0.2 |
| FC[C@H]1CC[C@H]([C@@H]2CO2)C1 | 0.4 |

## C12H14O3 (±0.2 kcal/mol)

| isomer | relative enthalpy (kcal/mol) |
| --- | --- |
| Cc1ccc(C[C@H](C(=O)O)[C@H]2CO2)cc1 | 0.0 |
| Cc1ccc(C[C@H](C(=O)O)[C@@H]2CO2)cc1 | 0.3 |

## C12H17FN2OS2 (±0.3 kcal/mol)

| isomer | relative enthalpy (kcal/mol) |
| --- | --- |
| CC[C@H]1COCC[C@@H]1S[C@@H]1Nc2ncsc2[C@H]1F | 0.0 |
| CC[C@H]1COCC[C@H]1S[C@H]1Nc2ncsc2[C@@H]1F | 1.5 |
| CC[C@H]1COCC[C@H]1S[C@@H]1Nc2ncsc2[C@@H]1F | 1.8 |
| CC[C@H]1COCC[C@H]1S[C@H]1Nc2ncsc2[C@H]1F | 1.9 |

## C4H9NO4S (±0.5 kcal/mol)

| isomer | relative enthalpy (kcal/mol) |
| --- | --- |
| CNC(=O)OCS(C)(=O)=O | 0.0 |
| CO[C@](O)(C[N+](=O)[O-])SC | 70.4 |

## C6H11NO3 (±0.2 kcal/mol)

| isomer | relative enthalpy (kcal/mol) |
| --- | --- |
| CO/C(C)=N/CCC(=O)O | 0.0 |
| CO/C(C)=N\CCC(=O)O | 4.0 |